Electron affinities of radicals (calculated, isolated molecules, 298.15 K, from a machine-learned potential, ±0.02 eV):

radical,anion,electron affinity (eV)
[CH2]S(=O)(=O)c1cccc(C=C)c1,C=Cc1cccc(S([CH2-])(=O)=O)c1,2.417